**Tautomeric equilibria, calculated (gas phase, 298.15 K, from a machine-learned potential, ±3 kJ/mol)**

tautomer A: tautomer B, ΔH (A to B) (kJ/mol), ΔG (A to B) (kJ/mol), B at equilibrium (%)
CS(=O)(=O)C=C(O)Oc1ccccc1: CS(=O)(=O)CC(=O)Oc1ccccc1, -61.2, -63.2, >99